Bonds broken and formed (computed, gas phase, 298.15 K, bond dissociation enthalpies in kcal/mol, from a machine-learned potential, ±0.5 kcal/mol)

OCCC(O)Br + F -> OCCF + OCBr: ΔH 18.1 kcal/mol
  broken: C-C in OCCC(O)Br 91.6, F-H in F 136.3
  formed: C-F in OCCF 113.8, C-H in OCBr 96.0

O=[N+]([O-])c1ccc(F)nn1 + C -> Cc1ccc([N+](=O)[O-])nn1 + F: ΔH -9.7 kcal/mol
  broken: C-F in O=[N+]([O-])c1ccc(F)nn1 125.9, C-H in C 104.7
  formed: C-C in Cc1ccc([N+](=O)[O-])nn1 104.0, F-H in F 136.3